# Bond strengths, calculated (isolated molecules, 298.15 K, some bonds left out, machine-learned potential, ±0.5 kcal/mol)

## O=[N+]([O-])C1CCCC(S)N1

bond	radicals formed	bond dissociation enthalpy (kcal/mol)
C-N	O=[N+][O-] + SC1CCC[CH]N1	59.0
C-S	O=[N+]([O-])C1CCC[CH]N1 + [SH]	70.3
S-H	O=[N+]([O-])C1CCCC([S])N1 + [H]	88.2
C-H	O=[N+]([O-])C1CCC[C](S)N1 + [H]	90.7
C-H	O=[N+]([O-])C1C[CH]CC(S)N1 + [H]	99.7
C-H	O=[N+]([O-])C1[CH]CCC(S)N1 + [H]	100.3
C-H	O=[N+]([O-])C1CC[CH]C(S)N1 + [H]	100.9
N-H	O=[N+]([O-])C1CCCC(S)[N]1 + [H]	101.0

## O=[N+]([O-])C1CCCCN1

bond	radicals formed	bond dissociation enthalpy (kcal/mol)
C-N	O=[N+][O-] + [CH]1CCCCN1	59.6
C-H	O=[N+]([O-])C1CCC[CH]N1 + [H]	93.9
C-H	O=[N+]([O-])C1C[CH]CCN1 + [H]	99.7
C-H	O=[N+]([O-])C1[CH]CCCN1 + [H]	100.0
N-H	O=[N+]([O-])C1CCCC[N]1 + [H]	100.0
C-H	O=[N+]([O-])C1CC[CH]CN1 + [H]	100.6

## OC1CCCC(Cc2ccccc2)N1

bond	radicals formed	bond dissociation enthalpy (kcal/mol)
C-C	OC1CCC[CH]N1 + [CH2]c1ccccc1	72.7
C-H	OC1CCCC([CH]c2ccccc2)N1 + [H]	90.5
C-H	O[C]1CCCC(Cc2ccccc2)N1 + [H]	93.0
C-O	[OH] + [CH]1CCCC(Cc2ccccc2)N1	93.6
C-H	OC1CCC[C](Cc2ccccc2)N1 + [H]	94.8
N-H	OC1CCCC(Cc2ccccc2)[N]1 + [H]	96.2
C-H	OC1C[CH]CC(Cc2ccccc2)N1 + [H]	100.0
C-H	OC1CC[CH]C(Cc2ccccc2)N1 + [H]	101.7
C-H	OC1[CH]CCC(Cc2ccccc2)N1 + [H]	101.9
C-C	[CH2]C1CCCC(O)N1 + [c]1ccccc1	105.1
O-H	[O]C1CCCC(Cc2ccccc2)N1 + [H]	105.9
C-H	OC1CCCC(Cc2c[c]ccc2)N1 + [H]	112.8
C-H	OC1CCCC(Cc2[c]cccc2)N1 + [H]	113.6
C-H	OC1CCCC(Cc2cc[c]cc2)N1 + [H]	114.2